## Enthalpies of homolysis of CC(=O)CN(C)C(=O)CS(C)(=O)=O, calculated (gas phase, 298.15 K, ±0.6 kcal/mol)

| bond | radicals formed | enthalpy of homolysis (kcal/mol) |
| --- | --- | --- |
| C-S | [CH2]C(=O)N(C)CC(C)=O + C[S](=O)=O | 69.7 |
| C-S | CC(=O)CN(C)C(=O)C[S](=O)=O + methyl radical, [CH3] | 76.2 |
| C-C | acetyl radical, C[C]=O + [CH2]N(C)C(=O)CS(C)(=O)=O | 77.4 |
| C-N | [CH2]C(C)=O + C[N]C(=O)CS(C)(=O)=O | 86.0 |
| C-C | methyl radical, [CH3] + CN(C[C]=O)C(=O)CS(C)(=O)=O | 86.6 |
| C-C | CC(=O)CN(C)[C]=O + [CH2]S(C)(=O)=O | 90.7 |
| C-H | CC(=O)[CH]N(C)C(=O)CS(C)(=O)=O + hydrogen atom, [H] | 91.2 |
| C-N | CC(=O)C[N]C(=O)CS(C)(=O)=O + methyl radical, [CH3] | 92.6 |
| C-H | [CH2]N(CC(C)=O)C(=O)CS(C)(=O)=O + hydrogen atom, [H] | 94.6 |
| C-N | C[N]CC(C)=O + CS(=O)(=O)C[C]=O | 96.9 |
| C-H | [CH2]C(=O)CN(C)C(=O)CS(C)(=O)=O + hydrogen atom, [H] | 97.2 |
| C-H | CC(=O)CN(C)C(=O)[CH]S(C)(=O)=O + hydrogen atom, [H] | 100.5 |
| C-H | [CH2]S(=O)(=O)CC(=O)N(C)CC(C)=O + hydrogen atom, [H] | 105.4 |